Calculated reaction energies (isolated molecules, 298.15 K, from a machine-learned potential, ±0.8 kcal/mol)

reaction: type; reaction enthalpy (kcal/mol); ΔG (kcal/mol)
COC(=O)c1nc2ccccc2[nH]1 + ClCl (chlorine) -> COC(=O)c1nc2cc(Cl)ccc2[nH]1 + Cl (hydrogen chloride): chlorination of the aromatic ring; -28.7; -28.3
C1CCC(C2CC2)OC1 + [H][H] (hydrogen) -> CCCC1CCCCO1: opening of the three-membered ring with hydrogen; -36.5; -28.9
C=C(C=CN)N(C)C + BrBr (bromine) -> CN(C)C(Br)(C=CN)CBr: addition of bromine to the C=C bond; -26.1; -15.6
FCSCC(F)(F)F + ClCl (chlorine) -> FCSC(Cl)C(F)(F)F + Cl (hydrogen chloride): chlorination of a saturated carbon; -22.3; -21.6
CN(C)c1ccc(Oc2ccccc2)[nH]1 + ClCl (chlorine) -> CN(C)c1ccc(Oc2ccccc2Cl)[nH]1 + Cl (hydrogen chloride): chlorination of the aromatic ring; -26.4; -25.8
COP(=O)(OC)OCCOC(C)=O + ClCl (chlorine) -> COP(=O)(OC)OC(Cl)COC(C)=O + Cl (hydrogen chloride): chlorination of a saturated carbon; -27.7; -27.4
C=CC(NC=CCC)c1cccs1 + ClCl (chlorine) -> C=CC(NC=CCC)c1sccc1Cl + Cl (hydrogen chloride): chlorination of the aromatic ring; -28.3; -27.9